Conformers (computed, isolated molecules, atoms numbered as in the SMILES, hydrogens last, ±0.4 kJ/mol):

**C[C@@H](CCl)CC1CC1**

| conformer | shape | energy above the lowest (kJ/mol) |
| --- | --- | --- |
| 1 | C1-C2-C3-Cl4 63°; C1-C2-C5-C6 174°; C2-C5-C6-C7 161° | 0.00 |
| 2 | C1-C2-C3-Cl4 -173°; C1-C2-C5-C6 -62°; C2-C5-C6-C7 -158° | 2.38 |
| 3 | C1-C2-C3-Cl4 -64°; C1-C2-C5-C6 174°; C2-C5-C6-C7 165° | 3.30 |
| 4 | C1-C2-C3-Cl4 -64°; C1-C2-C5-C6 63°; C2-C5-C6-C7 150° | 3.40 |
| 5 | C1-C2-C3-Cl4 -64°; C1-C2-C5-C6 -63°; C2-C5-C6-C7 -160° | 5.56 |

**C[C@@H](CF)CC(C)(C)C**

| conformer | shape | energy above the lowest (kJ/mol) |
| --- | --- | --- |
| 1 | C1-C2-C3-F4 -174°; C1-C2-C5-C6 97°; C2-C5-C6-C7 67° | 0.00 |
| 2 | C1-C2-C3-F4 -60°; C1-C2-C5-C6 64°; C2-C5-C6-C7 -80° | 3.68 |
| 3 | C1-C2-C3-F4 -157°; C1-C2-C5-C6 174°; C2-C5-C6-C7 -44° | 6.70 |
| 4 | C1-C2-C3-F4 -63°; C1-C2-C5-C6 -76°; C2-C5-C6-C7 -75° | 14.76 |
| 5 | C1-C2-C3-F4 54°; C1-C2-C5-C6 -46°; C2-C5-C6-C7 72° | 21.98 |

**C[C@@H](CF)CC(F)(F)F**

| conformer | shape | energy above the lowest (kJ/mol) |
| --- | --- | --- |
| 1 | C1-C2-C3-F4 -177°; C1-C2-C5-C6 67°; C2-C5-C6-F7 51° | 0.00 |
| 2 | C1-C2-C3-F4 -61°; C1-C2-C5-C6 65°; C2-C5-C6-F7 52° | 3.48 |
| 3 | C1-C2-C3-F4 -175°; C1-C2-C5-C6 -49°; C2-C5-C6-F7 -52° | 5.06 |
| 4 | C1-C2-C3-F4 -161°; C1-C2-C5-C6 179°; C2-C5-C6-F7 -168° | 10.63 |
| 5 | C1-C2-C3-F4 52°; C1-C2-C5-C6 -74°; C2-C5-C6-F7 52° | 14.64 |

17
C[C@@H](CF)CC(F)(F)F conformer 1, 0.00 kJ/mol
C -1.478 -0.206 0.615
C -0.203 -0.542 -0.151
C -0.576 -0.900 -1.574
F 0.550 -1.269 -2.297
C 0.816 0.595 -0.178
C 1.427 0.927 1.155
F 1.906 -0.160 1.775
F 0.556 1.504 1.997
F 2.447 1.782 1.014
H -1.930 0.710 0.232
H -2.206 -1.011 0.515
H -1.281 -0.062 1.673
H 0.268 -1.420 0.295
H -1.267 -1.741 -1.590
H -1.031 -0.050 -2.087
H 0.361 1.511 -0.558
H 1.640 0.331 -0.837

17
C[C@@H](CF)CC(F)(F)F conformer 2, 3.48 kJ/mol
C 0.050 -0.693 1.437
C 0.482 0.205 0.284
C 1.880 -0.159 -0.176
F 2.783 0.005 0.862
C -0.428 0.119 -0.940
C -1.832 0.617 -0.727
F -1.854 1.848 -0.202
F -2.495 0.672 -1.891
F -2.545 -0.172 0.086
H 0.812 -0.691 2.212
H -0.886 -0.359 1.876
H -0.086 -1.720 1.092
H 0.512 1.242 0.623
H 2.207 0.479 -0.998
H 1.927 -1.204 -0.490
H -0.020 0.721 -1.753
H -0.507 -0.909 -1.295

17
C[C@@H](CF)CC(F)(F)F conformer 3, 5.06 kJ/mol
C -1.368 -0.911 0.188
C -0.358 -0.183 -0.693
C -0.777 1.265 -0.853
F 0.074 1.910 -1.744
C 1.101 -0.328 -0.248
C 1.405 -0.057 1.202
F 0.933 1.125 1.625
F 2.727 -0.046 1.411
F 0.894 -0.991 2.018
H -2.349 -0.907 -0.285
H -1.461 -0.438 1.165
H -1.072 -1.946 0.348
H -0.397 -0.623 -1.692
H -1.785 1.321 -1.263
H -0.739 1.808 0.089
H 1.727 0.346 -0.831
H 1.446 -1.344 -0.436

17
C[C@@H](CF)CC(F)(F)F conformer 4, 10.63 kJ/mol
C -1.405 -0.790 -1.075
C -0.061 -0.287 -0.556
C 0.200 1.093 -1.128
F 1.544 1.415 -1.057
C -0.080 -0.346 0.971
C 1.175 0.082 1.686
F 1.111 -0.271 2.981
F 2.270 -0.490 1.179
F 1.357 1.405 1.660
H -1.403 -0.856 -2.162
H -1.632 -1.776 -0.675
H -2.212 -0.117 -0.779
H 0.732 -0.941 -0.924
H -0.357 1.863 -0.590
H -0.081 1.119 -2.181
H -0.891 0.269 1.365
H -0.268 -1.373 1.284

**C[C@@H](CF)CCl**

| conformer | shape | energy above the lowest (kJ/mol) |
| --- | --- | --- |
| 1 | C1-C2-C3-F4 -175°; C1-C2-C5-Cl6 -60° | 0.00 |
| 2 | C1-C2-C3-F4 61°; C1-C2-C5-Cl6 172° | 0.49 |
| 3 | C1-C2-C3-F4 -63°; C1-C2-C5-Cl6 -63° | 3.83 |
| 4 | C1-C2-C3-F4 -61°; C1-C2-C5-Cl6 65° | 6.23 |
| 5 | C1-C2-C3-F4 54°; C1-C2-C5-Cl6 -57° | 14.15 |

14
C[C@@H](CF)CCl conformer 1, 0.00 kJ/mol
C -0.582 1.356 0.051
C 0.341 0.155 0.199
C -0.308 -0.895 1.072
F 0.584 -1.936 1.303
C 0.785 -0.419 -1.135
Cl -0.596 -0.967 -2.137
H -1.533 1.064 -0.392
H -0.780 1.813 1.020
H -0.132 2.110 -0.593
H 1.262 0.470 0.701
H -1.189 -1.317 0.590
H -0.584 -0.477 2.039
H 1.308 0.329 -1.723
H 1.422 -1.286 -0.995

14
C[C@@H](CF)CCl conformer 2, 0.49 kJ/mol
C -0.485 1.147 0.816
C -0.373 -0.007 -0.175
C 0.659 0.283 -1.243
F 1.907 0.460 -0.653
C -0.052 -1.287 0.579
Cl -0.140 -2.727 -0.477
H 0.459 1.301 1.337
H -1.258 0.947 1.557
H -0.741 2.072 0.302
H -1.328 -0.141 -0.689
H 0.416 1.202 -1.775
H 0.745 -0.541 -1.948
H 0.955 -1.255 0.985
H -0.762 -1.451 1.383

14
C[C@@H](CF)CCl conformer 3, 3.83 kJ/mol
C -0.648 -1.298 0.143
C 0.376 -0.176 0.058
C 0.345 0.505 -1.294
F 0.689 -0.411 -2.279
C 0.230 0.841 1.176
Cl -1.342 1.703 1.128
H -0.480 -2.022 -0.651
H -0.578 -1.814 1.100
H -1.658 -0.903 0.042
H 1.379 -0.598 0.180
H -0.650 0.882 -1.525
H 1.063 1.324 -1.343
H 0.280 0.357 2.147
H 0.996 1.610 1.119

14
C[C@@H](CF)CCl conformer 4, 6.23 kJ/mol
C 0.967 -1.060 0.138
C 0.217 0.262 0.191
C 0.011 0.829 -1.201
F 1.238 1.062 -1.802
C -1.151 0.123 0.837
Cl -1.030 -0.338 2.556
H 1.914 -0.940 -0.383
H 1.164 -1.433 1.140
H 0.376 -1.809 -0.395
H 0.794 0.991 0.764
H -0.536 0.128 -1.835
H -0.523 1.779 -1.170
H -1.703 1.059 0.811
H -1.740 -0.652 0.349

**C[C@@H](CF)CN(C)C**

| conformer | shape | energy above the lowest (kJ/mol) |
| --- | --- | --- |
| 1 | C1-C2-C3-F4 -59°; C1-C2-C5-N6 -177°; C2-C5-N6-C7 -68° | 0.00 |
| 2 | C1-C2-C3-F4 -62°; C1-C2-C5-N6 56°; C2-C5-N6-C7 -170° | 3.35 |
| 3 | C1-C2-C3-F4 -178°; C1-C2-C5-N6 -64°; C2-C5-N6-C7 128° | 6.80 |
| 4 | C1-C2-C3-F4 62°; C1-C2-C5-N6 178°; C2-C5-N6-C7 -121° | 7.69 |
| 5 | C1-C2-C3-F4 -60°; C1-C2-C5-N6 -61°; C2-C5-N6-C7 -135° | 11.30 |

**C[C@@H](CF)CS**

| conformer | shape | energy above the lowest (kJ/mol) |
| --- | --- | --- |
| 1 | C1-C2-C3-F4 178°; C1-C2-C5-S6 -64°; C2-C5-S6-H15 -81° | 0.00 |
| 2 | C1-C2-C3-F4 64°; C1-C2-C5-S6 175°; C2-C5-S6-H15 79° | 0.65 |
| 3 | C1-C2-C3-F4 -62°; C1-C2-C5-S6 -64°; C2-C5-S6-H15 69° | 4.59 |
| 4 | C1-C2-C3-F4 -60°; C1-C2-C5-S6 68°; C2-C5-S6-H15 -71° | 4.77 |
| 5 | C1-C2-C3-F4 60°; C1-C2-C5-S6 169°; C2-C5-S6-H15 173° | 5.31 |

15
C[C@@H](CF)CS conformer 1, 0.00 kJ/mol
C 1.092 0.811 0.856
C -0.212 0.091 0.541
C -0.993 0.894 -0.472
F -2.173 0.234 -0.806
C 0.013 -1.347 0.075
S 0.928 -1.530 -1.485
H 1.644 0.282 1.632
H 1.723 0.865 -0.030
H 0.906 1.825 1.209
H -0.815 0.029 1.451
H -0.420 1.026 -1.390
H -1.265 1.870 -0.072
H 0.610 -1.879 0.815
H -0.933 -1.871 -0.024
H -0.106 -1.299 -2.300

15
C[C@@H](CF)CS conformer 2, 0.65 kJ/mol
C -0.307 -0.771 1.466
C 0.328 0.068 0.362
C 0.856 -0.811 -0.748
F -0.199 -1.482 -1.365
C -0.678 1.095 -0.151
S -0.034 2.273 -1.371
H -0.662 -0.140 2.280
H 0.409 -1.481 1.877
H -1.155 -1.334 1.076
H 1.193 0.605 0.761
H 1.538 -1.566 -0.358
H 1.361 -0.227 -1.515
H -1.016 1.714 0.680
H -1.553 0.599 -0.565
H -0.082 1.459 -2.430

15
C[C@@H](CF)CS conformer 3, 4.59 kJ/mol
C 0.799 -0.913 0.792
C -0.431 -0.137 0.345
C -0.324 1.325 0.722
F -0.255 1.445 2.106
C -0.718 -0.291 -1.147
S 0.541 0.371 -2.280
H 0.727 -1.960 0.497
H 0.905 -0.869 1.873
H 1.703 -0.492 0.350
H -1.306 -0.538 0.865
H -1.198 1.886 0.389
H 0.575 1.777 0.305
H -1.624 0.255 -1.414
H -0.889 -1.338 -1.390
H 1.496 -0.524 -2.013

15
C[C@@H](CF)CS conformer 4, 4.77 kJ/mol
C -1.127 0.470 0.690
C -0.194 -0.033 -0.400
C 0.477 1.126 -1.110
F -0.476 1.946 -1.698
C 0.899 -0.947 0.146
S 0.319 -2.544 0.776
H -0.558 0.970 1.477
H -1.686 -0.350 1.138
H -1.842 1.182 0.283
H -0.770 -0.591 -1.142
H 1.048 1.739 -0.409
H 1.138 0.776 -1.902
H 1.470 -0.443 0.926
H 1.599 -1.216 -0.646
H -0.296 -2.084 1.870